**Tautomeric equilibria (computed, isolated molecules, 298.15 K, ±0.013 to 0.03 eV)**

tautomer A: tautomer B; ΔH (A to B) (eV); ΔG (A to B) (eV)
- N#CCC1CCC=C1N: N#CCC1=C(N)CCC1; -0.045; -0.052
- N#CCC1CCC=C1N: N#CCC1CCCC1=N; -0.122; -0.122
- NC(=O)C1C=CCC1: N=C(O)C1C=CCC1; 0.475; 0.489
- NC(=O)C1C=CCC1: NC(O)=C1C=CCC1; 0.839; 0.809
- NC1=CCCC1: N=C1CCCC1; -0.114; -0.107
- NCC1CCC=C1CC(=O)O: NCC1CCC=C1C=C(O)O; 0.837; 0.824
- Nc1ccc(C2=CCCC2C2CO2)cc1: Nc1ccc(C2=C(C3CO3)CCC2)cc1; -0.047; -0.045
- Nc1ccc(C2=CCCC2C2CO2)cc1: N=C1C=CC(=C2CCCC2C2CO2)C=C1; 0.765; 0.794
- O=C(O)C1C=CCC1: OC(O)=C1C=CCC1; 0.935; 0.887
- O=C(O)C1CCC=C1c1ccc(F)cc1: OC(O)=C1CCC=C1c1ccc(F)cc1; 0.893; 0.884
- O=C(O)CC1=CCCC1: OC(O)=CC1=CCCC1; 0.898; 0.910